# Conformers (calculated, isolated molecules, atoms numbered as in the SMILES, hydrogens last, ±0.4 kJ/mol)

## COC(=O)c1cnsc1[C@H](O)S(C)(=O)=O

conformer,shape,energy above the lowest (kJ/mol)
1,C1-O2-C3-O4 1°; O2-C3-C5-C6 -18°; S8-C9-C10-O11 -140°; C9-C10-O11-H21 -43°; C9-C10-S12-C13 177°; hydrogen bond O11-H···O4 1.72 Å,0.00
2,C1-O2-C3-O4 8°; O2-C3-C5-C6 -156°; S8-C9-C10-O11 16°; C9-C10-O11-H21 -170°; C9-C10-S12-C13 51°; hydrogen bond O11-H···O14 2.28 Å,8.21
3,C1-O2-C3-O4 -10°; O2-C3-C5-C6 152°; S8-C9-C10-O11 -132°; C9-C10-O11-H21 -45°; C9-C10-S12-C13 -178°,12.54
4,C1-O2-C3-O4 6°; O2-C3-C5-C6 -163°; S8-C9-C10-O11 17°; C9-C10-O11-H21 -80°; C9-C10-S12-C13 -162°; hydrogen bond O11-H···O14 2.15 Å,15.26
5,C1-O2-C3-O4 2°; O2-C3-C5-C6 -25°; S8-C9-C10-O11 -133°; C9-C10-O11-H21 -47°; C9-C10-S12-C13 -57°; hydrogen bond O11-H···O4 1.77 Å,16.66

## COC(=O)c1coc(C#CC(F)(F)Br)n1

conformer,shape,energy above the lowest (kJ/mol)
1,C1-O2-C3-O4 0°; O2-C3-C5-C6 -179°,0.00
2,C1-O2-C3-O4 0°; O2-C3-C5-C6 1°,2.49
3,C1-O2-C3-O4 0°; O2-C3-C5-C6 0°,2.71
4,C1-O2-C3-O4 173°; O2-C3-C5-C6 172°,32.28

## COC(=O)c1coc([C@H](COC2CNC2)c2cnsn2)c1

conformer,shape,energy above the lowest (kJ/mol)
1,C1-O2-C3-O4 0°; O2-C3-C5-C6 0°; O7-C8-C9-C10 53°; C8-C9-C10-O11 59°; C9-C10-O11-C12 -170°,0.00
2,C1-O2-C3-O4 0°; O2-C3-C5-C6 2°; O7-C8-C9-C10 81°; C8-C9-C10-O11 -64°; C9-C10-O11-C12 175°,2.29
3,C1-O2-C3-O4 0°; O2-C3-C5-C6 -180°; O7-C8-C9-C10 57°; C8-C9-C10-O11 177°; C9-C10-O11-C12 175°,2.79
4,C1-O2-C3-O4 0°; O2-C3-C5-C6 179°; O7-C8-C9-C10 -102°; C8-C9-C10-O11 62°; C9-C10-O11-C12 -166°,3.00
5,C1-O2-C3-O4 1°; O2-C3-C5-C6 0°; O7-C8-C9-C10 -165°; C8-C9-C10-O11 57°; C9-C10-O11-C12 65°,3.66